## Geometry, computed (isolated molecules, Å, at the energy minimum)

### CN(CCO)[C@@H]1C[C@H](NO)O1, C6H14N2O3

25
CN(CCO)[C@@H]1C[C@H](NO)O1 C6H14N2O3
C 0.8944 -2.3383 0.4773
N 0.3456 -1.0526 0.8757
C -1.0745 -0.8875 0.5687
C -1.5139 -1.2517 -0.8488
O -0.9823 -0.4317 -1.8727
C 1.2130 0.0375 0.6871
C 0.8928 1.3985 1.3277
C 0.7780 1.9305 -0.1002
N -0.6057 2.2033 -0.4183
O -0.7118 2.4312 -1.8234
O 1.1891 0.6733 -0.6574
H 0.2424 -3.1309 0.8429
H 1.8738 -2.4679 0.9336
H 0.9987 -2.4555 -0.6067
H -1.3563 0.1433 0.7669
H -1.6377 -1.5333 1.2487
H -2.5992 -1.1545 -0.8898
H -1.2760 -2.3005 -1.0521
H -0.0922 -0.1532 -1.5999
H 2.2268 -0.3095 0.8761
H -0.0280 1.4401 1.9023
H 1.7177 1.8003 1.9075
H 1.4579 2.7191 -0.4266
H -0.8530 3.0963 -0.0019
H -1.0998 1.5937 -2.1166

Rotational constants (GHz): 1.522, 1.029, 0.750

### CN(CCO)[C@@H]1CCCC[C@@H]1OC(F)(F)F, C10H18F3NO2

34
CN(CCO)[C@@H]1CCCC[C@@H]1OC(F)(F)F C10H18F3NO2
C -1.5146 -2.1584 0.7977
N -0.6133 -1.3215 0.0155
C -1.1466 -1.1065 -1.3321
C -0.9731 -2.3599 -2.1735
O 0.3706 -2.7892 -2.1700
C -0.2770 -0.0944 0.7491
C -1.2500 1.0733 0.5726
C -0.8864 2.2224 1.5095
C 0.5509 2.6754 1.2795
C 1.5224 1.5105 1.4356
C 1.1623 0.3510 0.5170
O 1.2842 0.7672 -0.8695
C 2.4416 0.4851 -1.4719
F 2.3685 0.9017 -2.7245
F 3.4913 1.0915 -0.8944
F 2.7236 -0.8206 -1.4784
H -1.6895 -3.0986 0.2801
H -1.0590 -2.3883 1.7591
H -2.4894 -1.6817 0.9742
H -0.5858 -0.3019 -1.7988
H -2.2092 -0.8234 -1.3130
H -1.2476 -2.1389 -3.2043
H -1.6344 -3.1594 -1.8240
H 0.7005 -2.5840 -1.2875
H -0.2937 -0.3710 1.8080
H -1.2171 1.4259 -0.4594
H -2.2676 0.7292 0.7658
H -1.5753 3.0548 1.3626
H -1.0019 1.8935 2.5469
H 0.8171 3.4707 1.9759
H 0.6445 3.0873 0.2726
H 2.5465 1.8249 1.2434
H 1.4871 1.1357 2.4624
H 1.8205 -0.5027 0.6741

Rotational constants (GHz): 0.564, 0.516, 0.315

### CN(CCO)[C@@H]1CCCC[C@H]1OC(F)(F)F, C10H18F3NO2

34
CN(CCO)[C@@H]1CCCC[C@H]1OC(F)(F)F C10H18F3NO2
C 1.5691 -0.1613 -1.4609
N 0.5347 -0.9479 -0.8054
C 1.1009 -2.0114 0.0207
C 1.5385 -3.1674 -0.8652
O 0.4880 -3.5592 -1.7237
C -0.5420 -0.1758 -0.1928
C -1.4504 0.4258 -1.2676
C -2.6566 1.1377 -0.6683
C -2.2040 2.2275 0.2926
C -1.3172 1.6379 1.3823
C -0.1164 0.9205 0.7860
O 0.6253 0.2645 1.8489
C 1.6408 0.9389 2.3849
F 1.2887 2.1380 2.8688
F 2.6308 1.1723 1.5081
F 2.1398 0.2235 3.3784
H 2.2529 0.3219 -0.7542
H 1.1211 0.6020 -2.0928
H 2.1592 -0.8091 -2.1065
H 0.3218 -2.3662 0.6944
H 1.9440 -1.6695 0.6328
H 2.4273 -2.8957 -1.4445
H 1.8001 -4.0229 -0.2441
H 0.0564 -2.7296 -1.9649
H -1.1374 -0.8911 0.3823
H -0.8855 1.1407 -1.8714
H -1.7576 -0.3806 -1.9331
H -3.2754 0.4152 -0.1288
H -3.2742 1.5560 -1.4632
H -1.6488 2.9913 -0.2599
H -3.0594 2.7267 0.7471
H -0.9763 2.4091 2.0701
H -1.8852 0.9082 1.9651
H 0.5468 1.6299 0.2850

Rotational constants (GHz): 0.575, 0.429, 0.281

### CN(CCO)[C@@H]1COC[C@@H]2COCC[C@@H]21, C11H21NO3

36
CN(CCO)[C@@H]1COC[C@@H]2COCC[C@@H]21 C11H21NO3
C 1.5585 2.5342 -0.8829
N 1.1426 1.1443 -0.7400
C 2.3014 0.2846 -0.4928
C 3.0094 -0.0119 -1.8068
O 2.0861 -0.4898 -2.7632
C 0.0404 1.0142 0.2229
C 0.4781 0.8798 1.6831
O -0.6392 0.9708 2.5461
C -1.5554 -0.0859 2.3072
C -2.1128 -0.0291 0.8917
C -3.1161 -1.1450 0.6397
O -2.5021 -2.4175 0.5801
C -1.5745 -2.4724 -0.4890
C -0.4319 -1.4929 -0.2856
C -0.9787 -0.0701 -0.1474
H 0.7119 3.1397 -1.1995
H 2.3302 2.6122 -1.6458
H 1.9611 2.9544 0.0490
H 1.9603 -0.6567 -0.0718
H 3.0078 0.7356 0.2187
H 3.5244 0.8786 -2.1804
H 3.7596 -0.7863 -1.6540
H 1.3004 0.0559 -2.6265
H -0.5100 1.9578 0.1738
H 1.0017 -0.0671 1.8578
H 1.1482 1.6933 1.9585
H -1.0719 -1.0509 2.4952
H -2.3564 0.0390 3.0343
H -2.6392 0.9256 0.7922
H -3.8491 -1.1966 1.4445
H -3.6499 -0.9521 -0.3002
H -2.0926 -2.2531 -1.4325
H -1.2119 -3.4973 -0.5278
H 0.2493 -1.5576 -1.1351
H 0.1202 -1.7951 0.6070
H -1.4000 0.2071 -1.1206

Rotational constants (GHz): 0.909, 0.439, 0.337